# Bonds broken and formed (calculated, isolated molecules, 298.15 K, bond dissociation enthalpies in kcal/mol, from a machine-learned potential, ±0.5 kcal/mol)

CSc1ccc(C(=O)O)[nH]1 + [H][H] (hydrogen) → O (water) + CSc1ccc(C=O)[nH]1: ΔH 3.7 kcal/mol
  broken: O-C in CSc1ccc(C(=O)O)[nH]1 109.9, H-H in [H][H] (hydrogen) 104.1
  formed: O-H in O (water) 118.6, C-H in CSc1ccc(C=O)[nH]1 91.7